**Calculated tautomeric equilibria (isolated molecules, 298.15 K, ±0.9 kcal/mol)**

tautomer A	tautomer B	ΔH (A to B) (kcal/mol)	ΔG (A to B) (kcal/mol)	B at equilibrium (%)
CC(F)(F)C1=CC(=S)C(S(=O)(=O)NC2CCCCCC2)C=C1	CC(F)(F)c1ccc(S(=O)(=O)NC2CCCCCC2)c(S)c1	-24.5	-24.6	>99
CC(N)(C#Cc1cc(Br)[nH]c2nc(=S)ccc1-2)B(O)O	CC(N)(C#Cc1cc(Br)nc2nc(S)ccc12)B(O)O	-15.6	-15.7	>99
CC(N)(C#Cc1cc(Br)nc2[nH]c(=S)ccc12)B(O)O	CC(N)(C#Cc1cc(Br)nc2nc(S)ccc12)B(O)O	3.2	2.9	<1